Tautomers, calculated (isolated molecules, 298.15 K, machine-learned potential, ±0.02 eV)

tautomer A: tautomer B | ΔH (A to B) (eV) | ΔG (A to B) (eV)
- Cc1ccc(C(=O)O)c([N+](=O)[O-])c1: C=c1ccc(=C(O)O)c([N+](=O)[O-])c1 | 1.530 | 1.583
- Cc1ccc(C(=O)O)c([N+](=O)[O-])c1: C=C1C=CC(C(=O)O)C([N+](=O)[O-])=C1 | 1.007 | 1.036
- CS(=O)(=O)C1CC(=O)N([N+](=O)[O-])C1: CS(=O)(=O)C1C=C(O)N([N+](=O)[O-])C1 | 0.500 | 0.532